## Geometry and vibrations (computed, isolated molecules, Å, at the energy minimum)

### CN(C)c1cc([N+](=O)[O-])nc(S(C)(=O)=O)c1, C8H11N3O4S

Frequencies (harmonic, cm-1): 19, 30, 34, 66, 93, 111, 137, 148, 154, 196, 213, 244, 265, 272, 292, 321, 350, 360, 429, 487, 503, 541, 544, 556, 608, 634, 724, 763, 778, 787, 851, 876, 891, 906, 978, 984, 993, 1036, 1092, 1131, 1148, 1150, 1181, 1203, 1233, 1269, 1350, 1359, 1375, 1381, 1410, 1450, 1453, 1465, 1471, 1482, 1495, 1504, 1522, 1524, 1560, 1582, 1615, 1662, 3022, 3027, 3065, 3084, 3088, 3153, 3164, 3171, 3188, 3237, 3263
Zero-point energy: 531 kJ/mol
Entropy at 298.15 K (vibrations below 60 cm^-1 counted as 60): 542.4 J/(mol K)
Rotational constants (GHz): 0.542, 0.400, 0.243

27
CN(C)c1cc([N+](=O)[O-])nc(S(C)(=O)=O)c1
C -2.140 1.174 2.044
N -1.219 0.054 2.033
C -1.000 -0.721 3.239
C -0.478 -0.195 0.930
C 0.466 -1.243 0.894
C 1.176 -1.425 -0.273
N 2.192 -2.515 -0.301
O 2.926 -2.580 -1.265
O 2.216 -3.267 0.665
N 1.071 -0.734 -1.388
C 0.176 0.250 -1.330
S -0.055 1.169 -2.844
C 1.587 1.340 -3.455
O -0.563 2.459 -2.474
O -0.796 0.345 -3.750
C -0.600 0.584 -0.240
H -1.619 2.125 1.919
H -2.661 1.188 2.995
H -2.881 1.078 1.250
H -1.696 -0.387 4.000
H -1.173 -1.783 3.060
H 0.016 -0.594 3.618
H 0.655 -1.892 1.730
H 2.166 1.930 -2.751
H 2.010 0.350 -3.590
H 1.486 1.861 -4.404
H -1.264 1.430 -0.313

### COC(=O)c1cc(C(N)=O)cc(C#N)n1, C9H7N3O3

Frequencies (harmonic, cm-1): 34, 41, 83, 101, 120, 135, 157, 168, 213, 222, 298, 312, 336, 371, 379, 422, 453, 495, 522, 562, 607, 616, 639, 738, 769, 776, 809, 888, 930, 940, 955, 1007, 1029, 1096, 1131, 1185, 1186, 1222, 1253, 1282, 1336, 1410, 1439, 1458, 1486, 1498, 1506, 1609, 1629, 1648, 1768, 1776, 2290, 3069, 3153, 3190, 3215, 3223, 3607, 3743
Zero-point energy: 410 kJ/mol
Entropy at 298.15 K (vibrations below 60 cm^-1 counted as 60): 495.8 J/(mol K)
Rotational constants (GHz): 0.745, 0.430, 0.274

22
COC(=O)c1cc(C(N)=O)cc(C#N)n1
C -0.954 2.175 -3.520
O -0.665 1.932 -2.137
C -0.439 0.661 -1.842
O -0.462 -0.248 -2.636
C -0.146 0.439 -0.386
C 0.054 -0.875 0.035
C 0.321 -1.112 1.375
C 0.546 -2.478 1.963
N 0.804 -3.473 1.078
O 0.477 -2.656 3.162
C 0.366 -0.025 2.241
C 0.160 1.245 1.713
C 0.217 2.394 2.586
N 0.273 3.289 3.316
N -0.093 1.492 0.423
H -1.833 1.613 -3.823
H -1.131 3.240 -3.593
H -0.109 1.879 -4.136
H -0.031 -1.660 -0.702
H 1.054 -3.282 0.127
H 1.034 -4.372 1.461
H 0.554 -0.177 3.293

### COC(=O)c1cc(CN)cc(Br)n1, C8H9BrN2O2

Frequencies (harmonic, cm-1): 33, 46, 94, 101, 132, 152, 161, 195, 210, 258, 261, 305, 319, 361, 433, 511, 538, 541, 609, 725, 755, 802, 841, 858, 895, 917, 945, 997, 1005, 1029, 1093, 1130, 1177, 1183, 1186, 1216, 1247, 1277, 1320, 1351, 1409, 1449, 1456, 1486, 1497, 1503, 1506, 1595, 1640, 1665, 1773, 3004, 3065, 3066, 3147, 3184, 3207, 3233, 3512, 3602
Zero-point energy: 438 kJ/mol
Entropy at 298.15 K (vibrations below 60 cm^-1 counted as 60): 485.6 J/(mol K)
Rotational constants (GHz): 0.607, 0.400, 0.243

22
COC(=O)c1cc(CN)cc(Br)n1
C -4.002 1.673 1.153
O -2.655 1.213 1.317
C -2.094 0.761 0.201
O -2.645 0.727 -0.874
C -0.688 0.284 0.404
C -0.014 -0.237 -0.688
C 1.295 -0.688 -0.521
C 2.048 -1.292 -1.679
N 3.489 -1.230 -1.477
C 1.862 -0.586 0.741
C 1.082 -0.041 1.760
Br 1.843 0.097 3.490
N -0.152 0.388 1.628
H -4.319 1.987 2.140
H -4.631 0.869 0.780
H -4.033 2.504 0.454
H -0.515 -0.278 -1.645
H 1.703 -0.810 -2.599
H 1.767 -2.344 -1.752
H 3.823 -0.282 -1.591
H 3.964 -1.797 -2.164
H 2.872 -0.916 0.923

### COC(=O)c1cc(SC)cc(C(=O)O)n1, C9H9NO4S

Frequencies (harmonic, cm-1): 36, 58, 75, 96, 102, 128, 144, 161, 201, 210, 240, 253, 258, 332, 352, 383, 426, 485, 497, 544, 602, 688, 703, 738, 754, 770, 799, 808, 858, 912, 917, 940, 977, 993, 1014, 1030, 1120, 1174, 1186, 1189, 1226, 1269, 1291, 1344, 1363, 1415, 1459, 1470, 1479, 1488, 1493, 1497, 1506, 1590, 1634, 1782, 1834, 3052, 3068, 3147, 3152, 3155, 3187, 3210, 3235, 3597
Zero-point energy: 461 kJ/mol
Entropy at 298.15 K (vibrations below 60 cm^-1 counted as 60): 512.6 J/(mol K)
Rotational constants (GHz): 0.632, 0.383, 0.239

24
COC(=O)c1cc(SC)cc(C(=O)O)n1
C -4.153 1.345 -1.270
O -2.977 0.932 -0.562
C -1.933 0.678 -1.346
O -1.941 0.773 -2.548
C -0.719 0.253 -0.575
C 0.428 -0.047 -1.288
C 1.579 -0.445 -0.596
S 2.997 -0.810 -1.542
C 4.199 -1.250 -0.282
C 1.507 -0.519 0.793
C 0.303 -0.193 1.403
C 0.185 -0.254 2.903
O 1.093 -0.585 3.616
O -1.017 0.094 3.360
N -0.796 0.186 0.758
H -4.907 1.504 -0.509
H -4.463 0.571 -1.968
H -3.957 2.263 -1.818
H 0.413 0.035 -2.366
H 5.117 -1.466 -0.822
H 4.374 -0.422 0.400
H 3.890 -2.137 0.265
H 2.334 -0.815 1.418
H -1.555 0.310 2.576

### COc1cc(-c2ccccc2)cc(OC(C)=O)n1, C14H13NO3

Frequencies (harmonic, cm-1): 26, 46, 54, 60, 88, 96, 103, 125, 188, 217, 243, 251, 273, 283, 311, 364, 411, 443, 468, 543, 550, 591, 614, 626, 646, 662, 674, 709, 735, 764, 780, 850, 860, 875, 882, 924, 939, 991, 1000, 1008, 1009, 1018, 1039, 1052, 1070, 1083, 1098, 1102, 1174, 1186, 1202, 1209, 1224, 1243, 1247, 1296, 1316, 1357, 1400, 1409, 1434, 1476, 1480, 1482, 1487, 1495, 1507, 1512, 1540, 1600, 1632, 1652, 1670, 1828, 3057, 3068, 3136, 3144, 3171, 3181, 3184, 3185, 3193, 3201, 3210, 3218, 3224
Zero-point energy: 640 kJ/mol
Entropy at 298.15 K (vibrations below 60 cm^-1 counted as 60): 544.1 J/(mol K)
Rotational constants (GHz): 0.660, 0.242, 0.186

31
COc1cc(-c2ccccc2)cc(OC(C)=O)n1
C 3.396 0.245 -2.675
O 2.773 1.003 -1.640
C 1.621 0.511 -1.157
C 1.017 1.225 -0.117
C -0.169 0.744 0.411
C -0.858 1.450 1.512
C -0.865 2.846 1.568
C -1.509 3.508 2.606
C -2.155 2.784 3.602
C -2.154 1.394 3.554
C -1.512 0.732 2.516
C -0.700 -0.440 -0.123
C -0.005 -1.043 -1.145
O -0.543 -2.175 -1.736
C 0.096 -3.352 -1.460
C -0.492 -4.460 -2.276
O 0.987 -3.447 -0.666
N 1.126 -0.599 -1.676
H 2.749 0.178 -3.546
H 3.628 -0.759 -2.329
H 4.305 0.786 -2.916
H 1.498 2.112 0.266
H -0.383 3.414 0.784
H -1.513 4.588 2.632
H -2.655 3.299 4.410
H -2.648 0.825 4.329
H -1.494 -0.349 2.496
H -1.629 -0.861 0.226
H -0.289 -4.274 -3.329
H -1.572 -4.483 -2.146
H -0.052 -5.403 -1.973